Conformers, calculated (isolated molecules, atoms numbered as in the SMILES, hydrogens last, machine-learned potential, ±0.1 kcal/mol)

CCO[C@@H]1CS[C@@H](C(=O)Nc2csnn2)N1

{"conformer": "1", "shape": "C1-C2-O3-C4 -180°; C2-O3-C4-C5 -174°; S6-C7-C8-O9 97°; C7-C8-N10-C11 174°; C8-N10-C11-C12 2°; hydrogen bond N16-H···O9 2.18 Å", "relative_energy_kcal_per_mol": 0.00}
{"conformer": "2", "shape": "C1-C2-O3-C4 -177°; C2-O3-C4-C5 -79°; S6-C7-C8-O9 -82°; C7-C8-N10-C11 -176°; C8-N10-C11-C12 0°", "relative_energy_kcal_per_mol": 0.48}
{"conformer": "3", "shape": "C1-C2-O3-C4 174°; C2-O3-C4-C5 -173°; S6-C7-C8-O9 -83°; C7-C8-N10-C11 -175°; C8-N10-C11-C12 -1°", "relative_energy_kcal_per_mol": 0.64}
{"conformer": "4", "shape": "C1-C2-O3-C4 79°; C2-O3-C4-C5 -175°; S6-C7-C8-O9 97°; C7-C8-N10-C11 174°; C8-N10-C11-C12 2°; hydrogen bond N16-H···O9 2.18 Å", "relative_energy_kcal_per_mol": 1.04}
{"conformer": "5", "shape": "C1-C2-O3-C4 81°; C2-O3-C4-C5 -162°; S6-C7-C8-O9 -53°; C7-C8-N10-C11 179°; C8-N10-C11-C12 1°", "relative_energy_kcal_per_mol": 1.04}

O=CCc1ccncc1

{"conformer": "1", "shape": "O1-C2-C3-C4 125°; C2-C3-C4-C5 105°", "relative_energy_kcal_per_mol": 0.00}
{"conformer": "2", "shape": "O1-C2-C3-C4 5°; C2-C3-C4-C5 110°", "relative_energy_kcal_per_mol": 0.44}

CCC[C@@H](O)CC(F)(F)F

{"conformer": "1", "shape": "C1-C2-C3-C4 179°; C2-C3-C4-O5 61°; C3-C4-O5-H19 -179°; C3-C4-C6-C7 166°; C4-C6-C7-F8 177°", "relative_energy_kcal_per_mol": 0.00}
{"conformer": "2", "shape": "C1-C2-C3-C4 63°; C2-C3-C4-O5 57°; C3-C4-O5-H19 -179°; C3-C4-C6-C7 166°; C4-C6-C7-F8 -63°", "relative_energy_kcal_per_mol": 0.26}
{"conformer": "3", "shape": "C1-C2-C3-C4 -174°; C2-C3-C4-O5 170°; C3-C4-O5-H19 -179°; C3-C4-C6-C7 167°; C4-C6-C7-F8 -63°", "relative_energy_kcal_per_mol": 0.59}
{"conformer": "4", "shape": "C1-C2-C3-C4 -56°; C2-C3-C4-O5 177°; C3-C4-O5-H19 -177°; C3-C4-C6-C7 167°; C4-C6-C7-F8 177°", "relative_energy_kcal_per_mol": 1.03}
{"conformer": "5", "shape": "C1-C2-C3-C4 176°; C2-C3-C4-O5 60°; C3-C4-O5-H19 -59°; C3-C4-C6-C7 68°; C4-C6-C7-F8 -71°", "relative_energy_kcal_per_mol": 1.48}

N#C[C@@H]1CC(=O)N(C(N)=O)C1

{"conformer": "1", "shape": "C5-N7-C8-N9 7°; N7-C8-N9-H15 -5°; hydrogen bond N9-H···O6 1.93 Å", "relative_energy_kcal_per_mol": 0.00}
{"conformer": "2", "shape": "C5-N7-C8-N9 -6°; N7-C8-N9-H15 3°; hydrogen bond N9-H···O6 1.93 Å", "relative_energy_kcal_per_mol": 0.52}

N#CC/C(Cc1ccccc1)=N/O

{"conformer": "1", "shape": "C2-C3-C4-C5 54°; C3-C4-C5-C6 59°; C4-C5-C6-C7 -105°; C4-N12-O13-H23 -179°", "relative_energy_kcal_per_mol": 0.00}
{"conformer": "2", "shape": "C2-C3-C4-C5 54°; C3-C4-C5-C6 63°; C4-C5-C6-C7 70°; C4-N12-O13-H23 -178°", "relative_energy_kcal_per_mol": 0.02}
{"conformer": "3", "shape": "C2-C3-C4-C5 55°; C3-C4-C5-C6 -86°; C4-C5-C6-C7 121°; C4-N12-O13-H23 178°", "relative_energy_kcal_per_mol": 2.12}

[C-]#[N+]CN

{"conformer": "1", "shape": "N2-C3-N4-H7 -60°", "relative_energy_kcal_per_mol": 0.00}
{"conformer": "2", "shape": "N2-C3-N4-H7 168°", "relative_energy_kcal_per_mol": 3.19}